Calculated geometry (gas phase, Å, at the energy minimum):

13
C6H4ClNO
H -0.8380 -2.3554 1.2501
C 0.1921 -0.1419 -0.8833
H 0.4775 -1.0943 -2.8278
Cl -0.0540 2.3254 2.2189
H 0.5738 1.9499 -0.5790
H -0.7894 -0.3849 2.7667
C -0.5068 -0.2905 1.7294
N -0.1903 -1.3313 -0.4114
C -0.5310 -1.3880 0.8764
C -0.1060 0.9323 1.2074
C 0.5706 -0.1198 -2.3248
C 0.2539 1.0237 -0.1257
O 0.9476 0.8746 -2.8969

Structure: O=Cc1cc(Cl)ccn1

17
C7H7NO2
C -0.5922 -1.5896 2.3234
H 1.2993 0.1312 1.4476
C -1.5482 -1.0747 0.0639
N -0.4275 0.4388 -1.4168
C 1.6408 1.5574 -0.8876
H 0.6393 1.7178 -2.4998
H -2.1947 -0.4997 -1.9013
C -0.5448 -0.8876 1.0160
H 0.2466 -1.3682 3.0056
C -1.4437 -0.3907 -1.1311
H -2.3754 -1.7374 0.2699
H 1.6893 2.3591 -0.1447
C 0.5257 0.6135 -0.5087
O -1.4724 -2.3515 2.6427
C 0.5060 -0.0341 0.7288
H 2.5900 1.0147 -0.8422
O 1.4620 2.1009 -2.1656

Structure: O=Cc1ccnc(CO)c1

26
C12H10N2O2
C -0.0016 -0.5988 -1.2578
C 0.2082 -2.7618 0.0269
C -1.1545 2.9630 -0.7928
C 1.6720 -0.9445 0.5903
H -0.5911 -3.1703 -0.5782
N -1.0181 4.2828 -1.4722
H -1.5248 -0.3010 1.0172
H 0.0651 1.9850 -2.2585
H -2.5959 1.7868 1.8226
C 1.8241 -3.0262 1.7944
C -2.0011 1.7872 0.9197
C -0.6457 0.6485 -0.7058
H 2.2818 -3.6311 2.5640
H 0.7389 -0.3102 -2.0053
N -1.8818 2.9649 0.2996
C 0.7980 -3.5453 1.0161
H 3.0608 -1.3118 2.1790
C -0.5132 1.8711 -1.3553
H -0.7630 -1.1819 -1.7800
C 2.2613 -1.7217 1.5782
C 0.6387 -1.4573 -0.1964
H 0.4540 -4.5573 1.1762
O -1.6481 5.2211 -1.0323
H 2.0115 0.0712 0.4295
C -1.4069 0.6194 0.4621
O -0.2686 4.3181 -2.4412

Structure: O=[N+]([O-])c1cc(Cc2ccccc2)ccn1

13
C5H3BrN2O2
C 0.8477 0.8759 -0.3205
H -1.1161 -1.6000 0.9229
C -1.5229 -0.3514 -0.8079
H 0.2847 2.0202 -2.0485
O 2.3192 0.0112 1.7866
H 1.7871 1.3727 -0.1425
N 1.2561 -0.5691 1.6373
C 0.4162 -0.1516 0.5005
N -1.1596 0.6240 -1.6172
C -0.7824 -0.7995 0.2841
Br -3.1716 -1.1922 -1.1727
O 0.8307 -1.4645 2.3482
C 0.0109 1.2244 -1.3704

Structure: O=[N+]([O-])c1ccnc(Br)c1

20
C8H8N2O2
C -0.3592 -0.8154 -0.8027
H -2.9496 -1.3572 1.3163
C -1.3236 0.0495 1.5881
C 0.2834 0.1698 -0.0481
H 1.8858 0.4065 -1.4850
O -3.2541 -2.8466 -0.5720
C 2.5770 1.2152 0.4633
H 1.0082 2.7534 0.3104
H 2.3329 1.0377 1.4992
H 0.0303 -1.1506 -1.7509
H 2.2576 2.8268 -1.0292
N -0.1958 0.5920 1.1286
H -1.6747 0.4202 2.5417
C -1.5227 -1.3516 -0.2915
N -2.2294 -2.3931 -1.0568
C 1.5314 0.7874 -0.5386
C -2.0407 -0.9353 0.9207
C 1.7784 2.2503 -0.2535
O -1.7446 -2.7341 -2.1242
H 3.6095 1.0752 0.1841

Structure: O=[N+]([O-])c1ccnc(C2CC2)c1